## Enthalpies of isomers (computed, isolated molecules, 298.15 K)

### C6H14N2O (±1.7 kJ/mol)

| isomer | ΔH relative to the lowest isomer listed (kJ/mol) |
| --- | --- |
| CC(=O)N(C)CN(C)C | 0 |
| CN(C)CC(=O)N(C)C | 21 |
| NN[C@H]1CCCC[C@@H]1O | 49 |
| C=CC[C@](N)(O)N(C)C | 54 |
| CN(C)C/C=N/CCO | 98 |
| CON1CC[C@H](CN)C1 | 182 |

### C7H5F3N2O2 (±3 kJ/mol)

| isomer | ΔH relative to the lowest isomer listed (kJ/mol) |
| --- | --- |
| O=C(O)Cc1ccnc(C(F)(F)F)n1 | 0 |
| NC(=O)c1ncccc1OC(F)(F)F | 8 |

### C7H5NO3 (±0.9 kJ/mol)

| isomer | ΔH relative to the lowest isomer listed (kJ/mol) |
| --- | --- |
| C=C/C=C(\C(=O)O)C(=O)C#N | 0 |
| C=C/C=C(/C(=O)O)C(=O)C#N | 13 |

### C16H14O2 (±3 kJ/mol)

| isomer | ΔH relative to the lowest isomer listed (kJ/mol) |
| --- | --- |
| O=C(O)C/C=C/c1cccc(-c2ccccc2)c1 | 0 |
| Cc1cc(C=O)ccc1CC(=O)c1ccccc1 | 31 |
| O=Cc1cccc(C(=O)CCc2ccccc2)c1 | 38 |
| O=C(Cc1ccccc1)C(=O)Cc1ccccc1 | 45 |
| C=Cc1cccc(C(=O)OCc2ccccc2)c1 | 49 |
| O=CCC(=O)c1cccc(Cc2ccccc2)c1 | 54 |
| OCc1cc2ccc(Cc3ccccc3)cc2o1 | 62 |
| COc1cc2ccc(Cc3ccccc3)cc2o1 | 88 |
| CC(=O)/C=C/c1cccc(Oc2ccccc2)c1 | 100 |
| COc1ccc(CC(=C=O)c2ccccc2)cc1 | 149 |
| Cc1ccc(CC(=C=O)Oc2ccccc2)cc1 | 179 |
| C(=C/c1cccc([C@H]2CO2)c1)/Oc1ccccc1 | 227 |

### C7H10O4 (±0.9 kJ/mol)

| isomer | ΔH relative to the lowest isomer listed (kJ/mol) |
| --- | --- |
| CC(=O)[C@H]1C[C@H](CO)OC1=O | 0 |
| CC(=O)[C@H]1C[C@@H](CO)OC1=O | 1 |

### C12H23F2N5O2Si (±1.3 kJ/mol)

| isomer | ΔH relative to the lowest isomer listed (kJ/mol) |
| --- | --- |
| C[Si@](CCN)(CCO[C@H]1C[C@@H](C(F)F)CCO1)c1nnn[nH]1 | 0 |
| C[Si@](CCN)(CCO[C@@H]1C[C@H](C(F)F)CCO1)c1nnn[nH]1 | 4 |
| C[Si@](CCN)(CCO[C@@H]1C[C@@H](C(F)F)CCO1)c1nnn[nH]1 | 9 |

### C7H11N5O2 (±3 kJ/mol)

| isomer | ΔH relative to the lowest isomer listed (kJ/mol) |
| --- | --- |
| CC(=O)N(C(C)=O)c1c[nH]nc1NN | 0 |
| O=C(Oc1nnn[nH]1)[C@H]1CCCNC1 | 39 |

### C9H15NO2 (±0.9 kJ/mol)

| isomer | ΔH relative to the lowest isomer listed (kJ/mol) |
| --- | --- |
| C=C/C=C(\C(=O)COC)N(C)C | 0 |
| C=C/C=C(/C(=O)COC)N(C)C | 5 |